Relaxed molecules, computed positions (Å). Atoms in no particular order

atom x y z
C1 -0.167 0.485 0.883
C2 -0.848 0.400 -0.274
Cl3 -2.681 0.398 -2.813
H4 1.115 0.643 3.079
O5 1.742 -0.882 0.386
C6 -0.452 -0.344 -1.451
H7 -1.785 0.939 -0.340
C8 1.129 -0.179 1.172
C9 -1.169 -0.402 -2.579
H10 -0.592 1.083 1.680
H11 -0.852 -0.963 -3.442
N12 1.602 0.061 2.426
H13 0.480 -0.887 -1.419
H14 2.476 -0.352 2.689

Bonds of each atom but hydrogen, with their lengths:
C1: C2 1.345, C8 1.485, H10 1.083
C2: C1 1.345, C6 1.448, H7 1.083
Cl3: C9 1.727
O5: C8 1.220
C6: C2 1.448, C9 1.338, H13 1.079
C8: C1 1.485, O5 1.220, N12 1.362
C9: Cl3 1.727, C6 1.338, H11 1.077
N12: H4 1.001, C8 1.362, H14 1.002

Double bonds: C1=C2, O5=C8, C6=C9

C1=C2 Z: C8 and C6 on the same side
C6=C9 Z: C2 and Cl3 on the same side

SMILES: NC(=O)/C=C\C=C/Cl

Atoms in the order of the SMILES: N12, C8, O5, C1, C2, C6, C9, Cl3

atom x y z
C1 -0.639 -1.417 -0.695
H2 1.926 1.816 2.228
C3 0.732 0.331 0.413
C4 -1.965 -0.729 -0.512
H5 3.392 1.943 1.215
H6 -0.665 -2.374 -1.199
C7 -2.925 -1.152 -1.533
H8 -2.379 -0.971 0.468
H9 1.442 -1.529 -0.477
H10 1.853 2.678 0.684
C11 2.313 1.848 1.213
O12 -0.148 1.047 0.830
C13 0.547 -0.955 -0.289
O14 2.036 0.615 0.539
H15 -1.855 0.352 -0.534
N16 -3.666 -1.503 -2.348

Bonds of each atom but hydrogen, with their lengths:
C1: C4 1.505, H6 1.082, C13 1.336
C3: O12 1.209, C13 1.477, O14 1.341
C4: C1 1.505, C7 1.464, H8 1.091, H15 1.087
C7: C4 1.464, N16 1.156
C11: H2 1.087, H5 1.083, H10 1.086, O14 1.432
O12: C3 1.209
C13: C1 1.336, C3 1.477, H9 1.080
O14: C3 1.341, C11 1.432
N16: C7 1.156

Double bonds: C1=C13, C3=O12
Triple bond: C7#N16

C13=C1 Z: C3 and C4 on the same side

SMILES: COC(=O)/C=C\CC#N

Atoms in the order of the SMILES: C11, O14, C3, O12, C13, C1, C4, C7, N16

atom x y z
H1 -2.563 0.364 -0.276
H2 -1.829 1.410 -2.407
H3 2.239 0.460 -1.462
O4 -2.335 -1.626 3.108
C5 -1.050 -1.569 3.757
O6 0.531 1.602 -3.255
H7 2.483 2.209 -2.898
C8 0.243 1.003 -2.073
C9 0.769 -0.131 -0.020
H10 0.740 -0.660 2.896
H11 -0.921 -2.497 4.306
H12 0.399 -2.280 2.273
C13 1.189 0.449 -1.219
H14 1.918 2.181 -4.582
N15 -2.227 -0.979 1.873
C16 -0.574 -0.173 0.333
C17 -0.055 -1.354 2.631
C18 -1.114 0.970 -1.727
H19 2.310 0.657 -3.756
C20 -1.516 0.389 -0.544
H21 -1.054 -0.725 4.449
C22 1.893 1.658 -3.632
C23 -0.988 -0.799 1.587
H24 1.514 -0.560 0.636

Bonds of each atom but hydrogen, with their lengths:
O4: C5 1.441, N15 1.398
C5: O4 1.441, H11 1.086, C17 1.518, H21 1.091
O6: C8 1.356, C22 1.414
C8: O6 1.356, C13 1.390, C18 1.401
C9: C13 1.397, C16 1.389, H24 1.081
C13: H3 1.078, C8 1.390, C9 1.397
N15: O4 1.398, C23 1.284
C16: C9 1.389, C20 1.404, C23 1.461
C17: C5 1.518, H10 1.088, H12 1.092, C23 1.506
C18: H2 1.080, C8 1.401, C20 1.378
C20: H1 1.081, C16 1.404, C18 1.378
C22: O6 1.414, H7 1.091, H14 1.085, H19 1.091
C23: N15 1.284, C16 1.461, C17 1.506

Double bond: N15=C23
Aromatic bonds: C8:C13, C8:C18, C9:C13, C9:C16, C16:C20, C18:C20

SMILES: COc1ccc(C2=NOCC2)cc1

Atoms in the order of the SMILES: C22, O6, C8, C18, C20, C16, C23, N15, O4, C5, C17, C9, C13

atom x y z
C1 -1.147 0.596 -1.509
H2 -0.797 2.816 -0.112
H3 2.907 -2.791 0.680
C4 -0.266 1.952 0.281
H5 -1.154 -1.268 0.327
C6 1.343 -1.807 0.699
H7 0.755 1.957 -0.118
O8 2.588 -1.997 0.239
H9 -0.505 -0.268 1.654
C10 -0.537 -0.410 0.576
H11 -0.186 0.505 -2.025
H12 -0.218 2.043 1.366
H13 -1.741 -0.293 -1.719
H14 -1.673 1.462 -1.904
O15 0.838 -0.722 0.142
N16 -0.998 0.748 -0.071
O17 0.793 -2.525 1.496

Bonds of each atom but hydrogen, with their lengths:
C1: H11 1.095, H13 1.090, H14 1.088, N16 1.454
C4: H2 1.088, H7 1.096, H12 1.090, N16 1.452
C6: O8 1.341, O15 1.320, O17 1.206
O8: H3 0.963, C6 1.341
C10: H5 1.086, H9 1.088, O15 1.475, N16 1.404
O15: C6 1.320, C10 1.475
N16: C1 1.454, C4 1.452, C10 1.404
O17: C6 1.206

Double bond: C6=O17

SMILES: CN(C)COC(=O)O

Atoms in the order of the SMILES: C1, N16, C4, C10, O15, C6, O17, O8